Bond strengths of C=CC(NC=CCC)C(N)=O, computed (isolated molecules, 298.15 K, ±0.5 kcal/mol):

bond: radicals formed; bond dissociation enthalpy (kcal/mol)
- C-N: C=C[CH]C(N)=O + CCC=C[NH]; 53.1
- C-C: C=C[CH]NC=CCC + N[C]=O; 65.7
- C-C: [CH2]C=CNC(C=C)C(N)=O + [CH3] (methyl radical); 72.0
- C-H: C=C[C](NC=CCC)C(N)=O + [H] (hydrogen atom); 73.7
- C-C: [CH]=C (vinyl radical) + CCC=CN[CH]C(N)=O; 80.9
- C-H: C=CC(NC=C[CH]C)C(N)=O + [H] (hydrogen atom); 82.3
- N-H: C=CC([N]C=CCC)C(N)=O + [H] (hydrogen atom); 82.8
- C-N: C=CC([NH])C(N)=O + [CH]=CCC; 100.2
- C-N: C=CC([C]=O)NC=CCC + [NH2] (amino radical); 101.0
- C-C: [CH]=CNC(C=C)C(N)=O + [CH2]C (ethyl radical); 101.4
- C-H: [CH2]CC=CNC(C=C)C(N)=O + [H] (hydrogen atom); 101.7
- C-H: C=CC(N[C]=CCC)C(N)=O + [H] (hydrogen atom); 108.7
- C-H: C=[C]C(NC=CCC)C(N)=O + [H] (hydrogen atom); 109.5
- C-H: C=CC(NC=[C]CC)C(N)=O + [H] (hydrogen atom); 109.8
- C-H: [CH]=CC(NC=CCC)C(N)=O + [H] (hydrogen atom); 111.6
- N-H: C=CC(NC=CCC)C([NH])=O + [H] (hydrogen atom); 114.6